## Calculated bonds broken and formed (isolated molecules, 298.15 K, bond dissociation enthalpies in kJ/mol, machine-learned potential, ±2 kJ/mol)

COC(=O)OCC(C)(C)C + hydrogen bromide (Br) -> COC(=O)OCC(C)(C)Br + methane (C)
Broken: C-C in COC(=O)OCC(C)(C)C 369.4, Br-H in hydrogen bromide (Br) 364.7
Formed: C-Br in COC(=O)OCC(C)(C)Br 294.6, C-H in methane (C) 438.0
ΔH = 734.1 - 732.6 = 1.5 kJ/mol

COC(=O)OCC(C)=O + ammonia (N) -> CC(=O)COC(=O)OCN + hydrogen ([H][H])
Broken: C-H in COC(=O)OCC(C)=O 418.6, N-H in ammonia (N) 448.6
Formed: C-N in CC(=O)COC(=O)OCN 391.6, H-H in hydrogen ([H][H]) 435.4
ΔH = 867.2 - 827.0 = 40.2 kJ/mol